Calculated bond strengths (gas phase, 298.15 K, machine-learned potential, ±0.5 kcal/mol)

C=CCC=CN:

bond: radicals formed | bond dissociation enthalpy (kcal/mol)
C-H: C=C[CH]C=CN + hydrogen atom ([H]) | 74.5
C-C: vinyl radical ([CH]=C) + [CH2]C=CN | 83.2
N-H: C=CCC=C[NH] + hydrogen atom ([H]) | 87.1
C-C: allyl radical ([CH2]C=C) + [CH]=CN | 87.6
C-N: [CH]=CCC=C + amino radical ([NH2]) | 102.4
C-H: C=[C]CC=CN + hydrogen atom ([H]) | 107.4
C-H: C=CCC=[C]N + hydrogen atom ([H]) | 107.5
C-H: C=CC[C]=CN + hydrogen atom ([H]) | 111.2
C-H: [CH]=CCC=CN + hydrogen atom ([H]) | 111.6

CSCC1(F)CCCN1:

C-S: methyl radical ([CH3]) + FC1(C[S])CCCN1 | 74.3
C-S: C[S] + [CH2]C1(F)CCCN1 | 74.7
C-C: [CH2]SC + F[C]1CCCN1 | 84.0
C-H: CSCC1(F)CC[CH]N1 + hydrogen atom ([H]) | 92.2
C-H: [CH2]SCC1(F)CCCN1 + hydrogen atom ([H]) | 94.6
C-H: CS[CH]C1(F)CCCN1 + hydrogen atom ([H]) | 95.3
C-H: CSCC1(F)C[CH]CN1 + hydrogen atom ([H]) | 97.7
C-H: CSCC1(F)[CH]CCN1 + hydrogen atom ([H]) | 98.5
N-H: CSCC1(F)CCC[N]1 + hydrogen atom ([H]) | 100.3
C-F: CSC[C]1CCCN1 + fluorine atom ([F]) | 113.6

CP(C)COC(=O)O:

C-P: C[P]C + [CH2]OC(=O)O | 71.6
C-P: methyl radical ([CH3]) + C[P]COC(=O)O | 75.9
C-O: [CH2]P(C)C + [O]C(=O)O | 83.0
C-O: CP(C)C[O] + O=[C]O | 93.8
C-H: CP(C)[CH]OC(=O)O + hydrogen atom ([H]) | 95.7
C-H: [CH2]P(C)COC(=O)O + hydrogen atom ([H]) | 98.6
O-H: CP(C)COC([O])=O + hydrogen atom ([H]) | 109.7
C-O: CP(C)CO[C]=O + hydroxyl radical ([OH]) | 111.0